## Computed interaction energies (gas phase, molecules kept rigid in the shapes that they have in contact, zero with the same shapes far apart, machine-learned potential, ±0.004 eV)

### CC(=O)SCCl and CC#N (acetonitrile), Cl···C

distance (Å),energy (eV)
3.42,-0.228
3.62,-0.272
3.82,-0.283
4.02,-0.276
4.22,-0.259
4.52,-0.226
4.82,-0.191
5.32,-0.139
5.82,-0.101
6.82,-0.053
7.82,-0.030
9.82,-0.013

### CC (ethane) and C1CO1 (ethylene oxide), C···C

distance (Å),energy (eV)
3.36,-0.026
3.56,-0.070
3.76,-0.080
3.96,-0.074
4.16,-0.063
4.46,-0.046
4.76,-0.032
5.26,-0.018
5.76,-0.010
6.76,-0.004
7.76,-0.002
9.76,0.000

### Cl[C@@H]1CN1 and C1CCOC1 (tetrahydrofuran), H···O

distance (Å),energy (eV)
1.57,-0.075
1.77,-0.242
1.97,-0.278
2.17,-0.260
2.37,-0.223
2.67,-0.166
2.97,-0.120
3.47,-0.070
3.97,-0.043
4.97,-0.018
5.97,-0.009
7.97,-0.003

### CSCC(N)=O and c1ccsc1 (thiophene), C···S

distance (Å),energy (eV)
3.58,-0.172
3.78,-0.232
3.98,-0.246
4.18,-0.237
4.38,-0.216
4.68,-0.176
4.98,-0.139
5.48,-0.089
5.98,-0.057
6.98,-0.023
7.98,-0.010
9.98,-0.002

### C=O (formaldehyde) and [SiH4], O···Si

distance (Å),energy (eV)
2.69,-0.032
2.89,-0.083
3.09,-0.095
3.29,-0.088
3.49,-0.075
3.79,-0.055
4.09,-0.039
4.59,-0.021
5.09,-0.012
6.09,-0.004
7.09,-0.002
9.09,-0.001

### CP (methylphosphine) and c1ccc2ccccc2c1 (naphthalene), P···C

distance (Å),energy (eV)
3.19,-0.087
3.39,-0.167
3.59,-0.185
3.79,-0.175
3.99,-0.153
4.29,-0.118
4.59,-0.087
5.09,-0.052
5.59,-0.032
6.59,-0.013
7.59,-0.006
9.59,-0.002